Reaction enthalpies from bond strengths, calculated (gas phase, 298.15 K, bond dissociation enthalpies in kJ/mol, from a machine-learned potential, ±2 kJ/mol)

CC(=O)NC(C)(C)CF + Cl -> CCl + CC(=O)NC(C)CF
Broken: C-C in CC(=O)NC(C)(C)CF 355.7, Cl-H in Cl 431.1
Formed: C-Cl in CCl 349.7, C-H in CC(=O)NC(C)CF 397.5
ΔH = 786.8 - 747.2 = 39.6 kJ/mol

CC(=O)NCC(C)(C)Br + S -> CC(C)(Br)CS + CC(N)=O
Broken: C-N in CC(=O)NCC(C)(C)Br 399.9, S-H in S 380.5
Formed: C-S in CC(C)(Br)CS 304.0, N-H in CC(N)=O 466.9
ΔH = 780.4 - 770.9 = 9.5 kJ/mol

CC(=O)NCC(C)(C)C(=O)O + OO -> CC(C)(O)C(=O)O + CC(=O)NCO
Broken: C-C in CC(=O)NCC(C)(C)C(=O)O 317.3, O-O in OO 209.5
Formed: C-O in CC(C)(O)C(=O)O 370.8, C-O in CC(=O)NCO 389.3
ΔH = 526.8 - 760.1 = -233.3 kJ/mol